Calculated conformers (gas phase, atoms numbered as in the SMILES, hydrogens last, ±0.4 kJ/mol)

C#C[C@H]1N[C@H]1CCO:

conformer	shape	ΔE (kJ/mol)
1	N4-C5-C6-C7 -62°; C5-C6-C7-O8 71°; C6-C7-O8-H17 -37°; hydrogen bond O8-H···N4 2.06 Å	0.0
2	N4-C5-C6-C7 6°; C5-C6-C7-O8 -64°; C6-C7-O8-H17 70°; hydrogen bond O8-H···N4 2.12 Å	1.5
3	N4-C5-C6-C7 -78°; C5-C6-C7-O8 61°; C6-C7-O8-H17 -65°	2.1
4	N4-C5-C6-C7 164°; C5-C6-C7-O8 -55°; C6-C7-O8-H17 -43°	2.8
5	N4-C5-C6-C7 158°; C5-C6-C7-O8 62°; C6-C7-O8-H17 -176°	4.8

C#CC[C@](O)(OC)P(C)C:

conformer	shape	ΔE (kJ/mol)
1	C2-C3-C4-O5 48°; C3-C4-O5-H14 -44°; C3-C4-O6-C7 168°; C3-C4-P8-C9 42°	0.0
2	C2-C3-C4-O5 172°; C3-C4-O5-H14 170°; C3-C4-O6-C7 53°; C3-C4-P8-C9 -31°	1.6
3	C2-C3-C4-O5 36°; C3-C4-O5-H14 -31°; C3-C4-O6-C7 63°; C3-C4-P8-C9 -178°	6.1
4	C2-C3-C4-O5 178°; C3-C4-O5-H14 157°; C3-C4-O6-C7 167°; C3-C4-P8-C9 -27°	8.9
5	C2-C3-C4-O5 -67°; C3-C4-O5-H14 177°; C3-C4-O6-C7 56°; C3-C4-P8-C9 174°	10.6

COCc1cccnc1C(=O)O:

conformer	shape	ΔE (kJ/mol)
1	C1-O2-C3-C4 180°; O2-C3-C4-C5 0°; N8-C9-C10-O11 180°; C9-C10-O12-H21 0°; hydrogen bond O12-H···N8 1.93 Å	0.0
2	C1-O2-C3-C4 -85°; O2-C3-C4-C5 -9°; N8-C9-C10-O11 -177°; C9-C10-O12-H21 -1°; hydrogen bond O12-H···N8 1.93 Å	5.5
3	C1-O2-C3-C4 -161°; O2-C3-C4-C5 -104°; N8-C9-C10-O11 -176°; C9-C10-O12-H21 -1°; hydrogen bond O12-H···N8 1.91 Å	11.6
4	C1-O2-C3-C4 -75°; O2-C3-C4-C5 -70°; N8-C9-C10-O11 178°; C9-C10-O12-H21 0°; hydrogen bond O12-H···N8 1.89 Å	12.3
5	C1-O2-C3-C4 180°; O2-C3-C4-C5 0°; N8-C9-C10-O11 -180°; C9-C10-O12-H21 180°	20.8

C[C@H]1CCCSC1:

conformer	shape	ΔE (kJ/mol)
1	C1 on C2 equatorial	0.0
2	differs in other angles	20.6

CN(c1ccccc1[N+](=O)[O-])[C@H]1CCO[C@H]1Cl:

conformer	shape	ΔE (kJ/mol)
1	C1-N2-C3-C4 87°; C7-C8-N9-O10 -135°; C1-N2-C12-C13 64°	0.0
2	C1-N2-C3-C4 -18°; C7-C8-N9-O10 -51°; C1-N2-C12-C13 -14°	0.6
3	C1-N2-C3-C4 -85°; C7-C8-N9-O10 -59°; C1-N2-C12-C13 -178°	1.5
4	C1-N2-C3-C4 35°; C7-C8-N9-O10 -143°; C1-N2-C12-C13 -168°	1.8

CN(c1ccccc1[N+](=O)[O-])[C@H]1CCO[C@@H]1Cl:

conformer	shape	ΔE (kJ/mol)
1	C1-N2-C3-C4 16°; C7-C8-N9-O10 40°; C1-N2-C12-C13 -39°	0.0
2	C1-N2-C3-C4 -38°; C7-C8-N9-O10 -136°; C1-N2-C12-C13 -61°	2.9
3	C1-N2-C3-C4 139°; C7-C8-N9-O10 136°; C1-N2-C12-C13 -63°	3.6
4	C1-N2-C3-C4 -79°; C7-C8-N9-O10 -71°; C1-N2-C12-C13 -179°	3.9
5	C1-N2-C3-C4 63°; C7-C8-N9-O10 71°; C1-N2-C12-C13 176°	5.5